Computed geometry and vibrations (gas phase, Å, at the energy minimum):

**COC(=O)[C@H](CC=O)OC(C)=O, C7H10O5**

22
COC(=O)[C@H](CC=O)OC(C)=O
O 1.2684 0.5460 1.3859
O -1.2368 -1.3455 1.4653
H 3.0228 -1.3633 1.6855
H -3.1760 -0.1734 2.6769
C -1.6680 -0.2574 1.1923
C -0.9073 0.5857 -2.7827
C -0.0854 -0.1010 -0.5099
H 3.8937 -1.7388 0.1721
O -1.7489 -0.2760 -2.7576
H 1.1165 0.4638 -2.2002
C -2.7760 0.4602 1.8940
C 3.2602 -1.0228 0.6816
C 1.1355 -0.1152 0.3930
H -0.8684 1.3108 -3.6138
H -2.3862 1.3823 2.3204
H -0.3270 -1.1237 -0.7920
O 2.0623 -0.9427 -0.1025
C 0.1670 0.7473 -1.7380
H 0.2469 1.8008 -1.4626
O -1.1793 0.4895 0.1737
H 3.7412 -0.0500 0.7363
H -3.5552 0.7234 1.1823

Vibrational wavenumbers, cm⁻¹: 33, 51, 65, 82, 96, 109, 128, 154, 178, 202, 226, 270, 338, 363, 386, 501, 598, 653, 661, 714, 729, 799, 906, 932, 962, 988, 1030, 1042, 1073, 1128, 1145, 1187, 1216, 1236, 1257, 1274, 1314, 1395, 1404, 1415, 1421, 1450, 1481, 1481, 1488, 1498, 1508, 1787, 1809, 1820, 2942, 3045, 3067, 3069, 3091, 3116, 3143, 3153, 3185, 3186
Zero-point energy: 448.5 kJ/mol
Entropy at 298.15 K (vibrations below 60 cm^-1 counted as 60): 489.6 J/(mol K)
Rotational constants (GHz): 1.023, 0.798, 0.517

**CS(=O)(=O)/C(=N\c1csc(S(C)(=O)=O)n1)n1nc2cnncc2n1, C10H9N7O4S3**

33
CS(=O)(=O)/C(=N\c1csc(S(C)(=O)=O)n1)n1nc2cnncc2n1
S -0.1487 1.1007 1.0008
O 1.1341 0.9690 1.6177
C -3.9345 -0.5041 -0.2515
O 4.0335 1.7584 -2.1178
N 0.2400 -1.4688 -0.1093
C 4.4677 1.9799 0.4345
C -5.2431 -0.1332 -0.6405
C -0.5298 -0.5347 0.2348
O 5.8949 0.4347 -1.1137
H 2.2282 -3.3701 0.3585
C 1.6205 -1.3347 -0.2059
N -6.2640 -0.9057 -0.3737
C 2.4823 -2.3705 0.0512
H -4.8695 -3.4508 1.1959
H 0.7678 1.8686 -1.0068
C -4.9161 -2.5025 0.6794
H -1.0144 2.1592 -0.8828
H -5.4563 0.7882 -1.1642
N -2.7374 0.0869 -0.3902
N 2.2021 -0.1762 -0.6367
N -6.0992 -2.1018 0.2923
H 0.1280 3.1769 0.0490
C -3.7662 -1.7194 0.4220
C -0.0549 2.1896 -0.3730
H 3.4240 2.2374 0.5950
C 3.4913 -0.3241 -0.6622
H 5.0718 2.8682 0.2605
N -2.4644 -1.8980 0.7007
S 4.0888 -1.8605 -0.1806
H 4.8597 1.4025 1.2669
S 4.5892 1.0144 -1.0346
O -1.2930 1.4157 1.7928
N -1.9322 -0.7952 0.1916

Vibrational wavenumbers, cm⁻¹: 19, 30, 32, 41, 53, 73, 83, 109, 134, 159, 170, 189, 199, 205, 220, 231, 255, 273, 280, 298, 308, 326, 350, 382, 404, 423, 445, 479, 484, 529, 541, 569, 584, 598, 600, 626, 642, 655, 688, 706, 747, 774, 778, 794, 802, 826, 889, 907, 934, 949, 951, 956, 973, 978, 984, 990, 1005, 1044, 1094, 1171, 1192, 1195, 1252, 1265, 1300, 1315, 1332, 1345, 1356, 1369, 1390, 1393, 1397, 1451, 1454, 1459, 1463, 1473, 1473, 1492, 1531, 1589, 1636, 1697, 3051, 3058, 3159, 3167, 3176, 3178, 3198, 3201, 3264
Zero-point energy: 563.5 kJ/mol
Entropy at 298.15 K (vibrations below 60 cm^-1 counted as 60): 644.9 J/(mol K)
Rotational constants (GHz): 0.533, 0.093, 0.086